Bonds broken and formed, computed (isolated molecules, 298.15 K, bond dissociation enthalpies in kcal/mol, from a machine-learned potential, ±0.5 kcal/mol):

O=C1CC(O)CN1Br + hydrogen chloride (Cl) → O=C1CC(Cl)CN1Br + water (O)
Broken: C-O in O=C1CC(O)CN1Br 94.1, Cl-H in hydrogen chloride (Cl) 103.0
Formed: C-Cl in O=C1CC(Cl)CN1Br 82.1, O-H in water (O) 118.6
ΔH = 197.1 - 200.7 = -3.6 kcal/mol